Computed bonds broken and formed (gas phase, 298.15 K, bond dissociation enthalpies in kJ/mol, ±3 kJ/mol)

CC(=O)NCC(=O)C=Cc1ccc(Cl)cc1 + OO (hydrogen peroxide) → Oc1ccc(Cl)cc1 + CC(=O)NCC(=O)C=CO
Broken: C-C in CC(=O)NCC(=O)C=Cc1ccc(Cl)cc1 496.2, O-O in OO (hydrogen peroxide) 209.5
Formed: C-O in Oc1ccc(Cl)cc1 466.6, C-O in CC(=O)NCC(=O)C=CO 500.7
ΔH = 705.7 - 967.3 = -261.6 kJ/mol